# Calculated vibrations (gas phase, harmonic)

## C[Si](C)(C)c1nsnc1N[C@H]1CC[C@@H]2NCCCC[C@@H]2S1, C14H26N4S2Si

Vibrational wavenumbers, cm⁻¹: 14, 23, 29, 34, 64, 91, 101, 125, 132, 139, 149, 156, 163, 188, 193, 208, 222, 230, 248, 266, 270, 294, 310, 330, 357, 370, 384, 406, 420, 458, 475, 510, 522, 548, 566, 604, 638, 660, 681, 691, 701, 710, 716, 737, 770, 775, 785, 791, 814, 822, 825, 864, 866, 867, 869, 906, 912, 927, 935, 945, 996, 1016, 1051, 1064, 1087, 1107, 1115, 1137, 1160, 1169, 1176, 1181, 1222, 1232, 1245, 1267, 1279, 1289, 1292, 1295, 1301, 1304, 1314, 1325, 1335, 1340, 1364, 1382, 1384, 1387, 1403, 1405, 1408, 1410, 1452, 1455, 1459, 1465, 1468, 1475, 1477, 1482, 1487, 1491, 1494, 1498, 1509, 1540, 1543, 2947, 2974, 3014, 3023, 3025, 3027, 3028, 3032, 3034, 3039, 3047, 3068, 3070, 3075, 3078, 3082, 3094, 3098, 3102, 3109, 3113, 3114, 3118, 3127, 3554, 3580
Zero-point energy: 1041.4 kJ/mol
Entropy at 298.15 K (vibrations below 60 cm^-1 counted as 60): 669.1 J/(mol K)
Rotational constants (GHz): 0.511, 0.113, 0.103

## C#CN1C[C@H](N)[C@H](C(=O)c2nnno2)[C@H]2[C@@H]1N2C(C)=O, C11H12N6O3

Vibrational wavenumbers, cm⁻¹: 28, 35, 40, 56, 74, 80, 101, 116, 144, 162, 192, 201, 220, 235, 258, 292, 343, 349, 362, 410, 421, 471, 500, 520, 538, 563, 593, 600, 615, 623, 679, 688, 709, 725, 743, 799, 818, 870, 881, 900, 926, 935, 969, 971, 1017, 1025, 1048, 1061, 1069, 1076, 1098, 1116, 1132, 1155, 1190, 1224, 1230, 1277, 1294, 1313, 1332, 1350, 1354, 1380, 1406, 1408, 1416, 1422, 1438, 1462, 1476, 1483, 1492, 1560, 1653, 1776, 1780, 2194, 3026, 3031, 3062, 3084, 3121, 3140, 3143, 3176, 3179, 3472, 3488, 3584
Zero-point energy: 627.9 kJ/mol
Entropy at 298.15 K (vibrations below 60 cm^-1 counted as 60): 583.3 J/(mol K)
Rotational constants (GHz): 0.622, 0.244, 0.196